**Bond dissociation enthalpies, computed (isolated molecules, 298.15 K, from a machine-learned potential, ±2 kJ/mol)**

ClCCC1CCC1

{"bond": "C-H", "radicals_formed": "ClCCC1[CH]CC1 + [H] (hydrogen atom)", "bond_dissociation_enthalpy_kj_per_mol": 421}
{"bond": "C-H", "radicals_formed": "ClCCC1C[CH]C1 + [H] (hydrogen atom)", "bond_dissociation_enthalpy_kj_per_mol": 419}
{"bond": "C-H", "radicals_formed": "ClCC[C]1CCC1 + [H] (hydrogen atom)", "bond_dissociation_enthalpy_kj_per_mol": 413}
{"bond": "C-H", "radicals_formed": "ClC[CH]C1CCC1 + [H] (hydrogen atom)", "bond_dissociation_enthalpy_kj_per_mol": 410}
{"bond": "C-H", "radicals_formed": "Cl[CH]CC1CCC1 + [H] (hydrogen atom)", "bond_dissociation_enthalpy_kj_per_mol": 408}
{"bond": "C-C", "radicals_formed": "[CH2]CCl + [CH]1CCC1", "bond_dissociation_enthalpy_kj_per_mol": 378}
{"bond": "C-C", "radicals_formed": "[CH2]Cl + [CH2]C1CCC1", "bond_dissociation_enthalpy_kj_per_mol": 368}
{"bond": "C-Cl", "radicals_formed": "[Cl] (chlorine atom) + [CH2]CC1CCC1", "bond_dissociation_enthalpy_kj_per_mol": 357}

ClCCC1CO1

{"bond": "C-H", "radicals_formed": "ClCCC1[CH]O1 + [H] (hydrogen atom)", "bond_dissociation_enthalpy_kj_per_mol": 434}
{"bond": "C-H", "radicals_formed": "ClCC[C]1CO1 + [H] (hydrogen atom)", "bond_dissociation_enthalpy_kj_per_mol": 432}
{"bond": "C-H", "radicals_formed": "Cl[CH]CC1CO1 + [H] (hydrogen atom)", "bond_dissociation_enthalpy_kj_per_mol": 410}
{"bond": "C-H", "radicals_formed": "ClC[CH]C1CO1 + [H] (hydrogen atom)", "bond_dissociation_enthalpy_kj_per_mol": 407}
{"bond": "C-C", "radicals_formed": "[CH2]CCl + [CH]1CO1", "bond_dissociation_enthalpy_kj_per_mol": 402}
{"bond": "C-C", "radicals_formed": "[CH2]Cl + [CH2]C1CO1", "bond_dissociation_enthalpy_kj_per_mol": 362}
{"bond": "C-Cl", "radicals_formed": "[Cl] (chlorine atom) + [CH2]CC1CO1", "bond_dissociation_enthalpy_kj_per_mol": 356}

ClCCCC1CCC1

{"bond": "C-H", "radicals_formed": "ClCCCC1[CH]CC1 + [H] (hydrogen atom)", "bond_dissociation_enthalpy_kj_per_mol": 420}
{"bond": "C-H", "radicals_formed": "ClCCCC1C[CH]C1 + [H] (hydrogen atom)", "bond_dissociation_enthalpy_kj_per_mol": 418}
{"bond": "C-H", "radicals_formed": "ClCC[CH]C1CCC1 + [H] (hydrogen atom)", "bond_dissociation_enthalpy_kj_per_mol": 412}
{"bond": "C-H", "radicals_formed": "ClC[CH]CC1CCC1 + [H] (hydrogen atom)", "bond_dissociation_enthalpy_kj_per_mol": 411}
{"bond": "C-H", "radicals_formed": "ClCCC[C]1CCC1 + [H] (hydrogen atom)", "bond_dissociation_enthalpy_kj_per_mol": 410}
{"bond": "C-H", "radicals_formed": "Cl[CH]CCC1CCC1 + [H] (hydrogen atom)", "bond_dissociation_enthalpy_kj_per_mol": 408}
{"bond": "C-C", "radicals_formed": "[CH2]CCCl + [CH]1CCC1", "bond_dissociation_enthalpy_kj_per_mol": 379}
{"bond": "C-C", "radicals_formed": "[CH2]Cl + [CH2]CC1CCC1", "bond_dissociation_enthalpy_kj_per_mol": 371}
{"bond": "C-C", "radicals_formed": "[CH2]CCl + [CH2]C1CCC1", "bond_dissociation_enthalpy_kj_per_mol": 370}
{"bond": "C-Cl", "radicals_formed": "[Cl] (chlorine atom) + [CH2]CCC1CCC1", "bond_dissociation_enthalpy_kj_per_mol": 356}

ClCCCOc1ccccc1

{"bond": "C-H", "radicals_formed": "ClCCCOc1cc[c]cc1 + [H] (hydrogen atom)", "bond_dissociation_enthalpy_kj_per_mol": 476}
{"bond": "C-H", "radicals_formed": "ClCCCOc1[c]cccc1 + [H] (hydrogen atom)", "bond_dissociation_enthalpy_kj_per_mol": 471}
{"bond": "C-H", "radicals_formed": "ClCCCOc1c[c]ccc1 + [H] (hydrogen atom)", "bond_dissociation_enthalpy_kj_per_mol": 470}
{"bond": "C-O", "radicals_formed": "[O]CCCCl + [c]1ccccc1 (phenyl radical)", "bond_dissociation_enthalpy_kj_per_mol": 427}
{"bond": "C-H", "radicals_formed": "ClC[CH]COc1ccccc1 + [H] (hydrogen atom)", "bond_dissociation_enthalpy_kj_per_mol": 419}
{"bond": "C-H", "radicals_formed": "Cl[CH]CCOc1ccccc1 + [H] (hydrogen atom)", "bond_dissociation_enthalpy_kj_per_mol": 411}
{"bond": "C-H", "radicals_formed": "ClCC[CH]Oc1ccccc1 + [H] (hydrogen atom)", "bond_dissociation_enthalpy_kj_per_mol": 405}
{"bond": "C-C", "radicals_formed": "[CH2]Cl + [CH2]COc1ccccc1", "bond_dissociation_enthalpy_kj_per_mol": 377}
{"bond": "C-C", "radicals_formed": "[CH2]CCl + [CH2]Oc1ccccc1", "bond_dissociation_enthalpy_kj_per_mol": 370}
{"bond": "C-Cl", "radicals_formed": "[Cl] (chlorine atom) + [CH2]CCOc1ccccc1", "bond_dissociation_enthalpy_kj_per_mol": 358}
{"bond": "C-O", "radicals_formed": "[CH2]CCCl + [O]c1ccccc1 (phenoxy radical)", "bond_dissociation_enthalpy_kj_per_mol": 285}

ClCCCc1ccco1

{"bond": "C-H", "radicals_formed": "ClCCCc1[c]cco1 + [H] (hydrogen atom)", "bond_dissociation_enthalpy_kj_per_mol": 503}
{"bond": "C-H", "radicals_formed": "ClCCCc1c[c]co1 + [H] (hydrogen atom)", "bond_dissociation_enthalpy_kj_per_mol": 501}
{"bond": "C-H", "radicals_formed": "ClCCCc1cc[c]o1 + [H] (hydrogen atom)", "bond_dissociation_enthalpy_kj_per_mol": 501}
{"bond": "C-C", "radicals_formed": "[CH2]CCCl + [c]1ccco1", "bond_dissociation_enthalpy_kj_per_mol": 475}
{"bond": "C-H", "radicals_formed": "ClC[CH]Cc1ccco1 + [H] (hydrogen atom)", "bond_dissociation_enthalpy_kj_per_mol": 415}
{"bond": "C-H", "radicals_formed": "Cl[CH]CCc1ccco1 + [H] (hydrogen atom)", "bond_dissociation_enthalpy_kj_per_mol": 411}
{"bond": "C-C", "radicals_formed": "[CH2]Cl + [CH2]Cc1ccco1", "bond_dissociation_enthalpy_kj_per_mol": 379}
{"bond": "C-Cl", "radicals_formed": "[Cl] (chlorine atom) + [CH2]CCc1ccco1", "bond_dissociation_enthalpy_kj_per_mol": 359}
{"bond": "C-H", "radicals_formed": "ClCC[CH]c1ccco1 + [H] (hydrogen atom)", "bond_dissociation_enthalpy_kj_per_mol": 359}
{"bond": "C-C", "radicals_formed": "[CH2]CCl + [CH2]c1ccco1", "bond_dissociation_enthalpy_kj_per_mol": 315}

FC(F)(F)CCCc1ccccc1

{"bond": "C-F", "radicals_formed": "[F] (fluorine atom) + F[C](F)CCCc1ccccc1", "bond_dissociation_enthalpy_kj_per_mol": 535}
{"bond": "C-H", "radicals_formed": "FC(F)(F)CCCc1cc[c]cc1 + [H] (hydrogen atom)", "bond_dissociation_enthalpy_kj_per_mol": 473}
{"bond": "C-H", "radicals_formed": "FC(F)(F)CCCc1c[c]ccc1 + [H] (hydrogen atom)", "bond_dissociation_enthalpy_kj_per_mol": 471}
{"bond": "C-H", "radicals_formed": "FC(F)(F)CCCc1[c]cccc1 + [H] (hydrogen atom)", "bond_dissociation_enthalpy_kj_per_mol": 471}
{"bond": "C-C", "radicals_formed": "[CH2]CCC(F)(F)F + [c]1ccccc1 (phenyl radical)", "bond_dissociation_enthalpy_kj_per_mol": 432}
{"bond": "C-H", "radicals_formed": "FC(F)(F)[CH]CCc1ccccc1 + [H] (hydrogen atom)", "bond_dissociation_enthalpy_kj_per_mol": 427}
{"bond": "C-C", "radicals_formed": "F[C](F)F + [CH2]CCc1ccccc1", "bond_dissociation_enthalpy_kj_per_mol": 427}
{"bond": "C-H", "radicals_formed": "FC(F)(F)C[CH]Cc1ccccc1 + [H] (hydrogen atom)", "bond_dissociation_enthalpy_kj_per_mol": 417}
{"bond": "C-C", "radicals_formed": "[CH2]C(F)(F)F + [CH2]Cc1ccccc1", "bond_dissociation_enthalpy_kj_per_mol": 393}
{"bond": "C-H", "radicals_formed": "FC(F)(F)CC[CH]c1ccccc1 + [H] (hydrogen atom)", "bond_dissociation_enthalpy_kj_per_mol": 370}
{"bond": "C-C", "radicals_formed": "[CH2]CC(F)(F)F + [CH2]c1ccccc1 (benzyl radical)", "bond_dissociation_enthalpy_kj_per_mol": 328}

FC(F)(F)OCCBr

{"bond": "C-F", "radicals_formed": "[F] (fluorine atom) + F[C](F)OCCBr", "bond_dissociation_enthalpy_kj_per_mol": 536}
{"bond": "C-O", "radicals_formed": "F[C](F)F + [O]CCBr", "bond_dissociation_enthalpy_kj_per_mol": 435}
{"bond": "C-H", "radicals_formed": "FC(F)(F)OC[CH]Br + [H] (hydrogen atom)", "bond_dissociation_enthalpy_kj_per_mol": 418}
{"bond": "C-H", "radicals_formed": "FC(F)(F)O[CH]CBr + [H] (hydrogen atom)", "bond_dissociation_enthalpy_kj_per_mol": 401}
{"bond": "C-O", "radicals_formed": "[O]C(F)(F)F + [CH2]CBr", "bond_dissociation_enthalpy_kj_per_mol": 399}
{"bond": "C-C", "radicals_formed": "[CH2]OC(F)(F)F + [CH2]Br", "bond_dissociation_enthalpy_kj_per_mol": 374}
{"bond": "C-Br", "radicals_formed": "[CH2]COC(F)(F)F + [Br] (bromine atom)", "bond_dissociation_enthalpy_kj_per_mol": 294}

FC(F)(F)OCCc1cccs1

{"bond": "C-F", "radicals_formed": "[F] (fluorine atom) + F[C](F)OCCc1cccs1", "bond_dissociation_enthalpy_kj_per_mol": 537}
{"bond": "C-H", "radicals_formed": "FC(F)(F)OCCc1cc[c]s1 + [H] (hydrogen atom)", "bond_dissociation_enthalpy_kj_per_mol": 493}
{"bond": "C-H", "radicals_formed": "FC(F)(F)OCCc1c[c]cs1 + [H] (hydrogen atom)", "bond_dissociation_enthalpy_kj_per_mol": 484}
{"bond": "C-H", "radicals_formed": "FC(F)(F)OCCc1[c]ccs1 + [H] (hydrogen atom)", "bond_dissociation_enthalpy_kj_per_mol": 483}
{"bond": "C-C", "radicals_formed": "[CH2]COC(F)(F)F + [c]1cccs1", "bond_dissociation_enthalpy_kj_per_mol": 455}
{"bond": "C-O", "radicals_formed": "F[C](F)F + [O]CCc1cccs1", "bond_dissociation_enthalpy_kj_per_mol": 439}
{"bond": "C-O", "radicals_formed": "[O]C(F)(F)F + [CH2]Cc1cccs1", "bond_dissociation_enthalpy_kj_per_mol": 416}
{"bond": "C-H", "radicals_formed": "FC(F)(F)O[CH]Cc1cccs1 + [H] (hydrogen atom)", "bond_dissociation_enthalpy_kj_per_mol": 416}
{"bond": "C-H", "radicals_formed": "FC(F)(F)OC[CH]c1cccs1 + [H] (hydrogen atom)", "bond_dissociation_enthalpy_kj_per_mol": 363}
{"bond": "C-C", "radicals_formed": "[CH2]OC(F)(F)F + [CH2]c1cccs1", "bond_dissociation_enthalpy_kj_per_mol": 319}